Calculated positions (Å) and forces (meV/Å, ±9), a distorted molecule. Atoms in the order of the SMILES, hydrogens last

C=CO[C@@H](/C=C/OC)Cc1ccccc1

Energy above the relaxed shape: 2150 meV

31
positions, forces
C 2.123 2.938 1.312 433 1222 1057
C 1.337 3.374 0.309 1664 -1025 1271
O 0.583 2.695 -0.534 -664 -2502 -207
C 0.529 1.182 -0.290 -3929 2873 -2759
C -0.414 0.937 0.811 1313 -1515 731
C -0.114 0.022 1.737 1412 -585 840
O -0.819 -0.390 2.816 -1056 1469 -21
C -2.104 0.301 2.936 -333 -5778 -714
C -0.038 0.662 -1.709 1726 809 743
C 0.011 -0.847 -1.721 -5156 1970 1300
C -1.284 -1.519 -1.373 8280 -2494 -1841
C -1.199 -2.903 -1.350 -3265 -532 188
C -0.110 -3.686 -1.617 3831 5655 -217
C 1.119 -2.931 -1.827 -3723 749 127
C 1.154 -1.508 -1.907 -768 -4100 489
H 2.761 3.665 1.935 -1213 -1115 -1323
H 2.070 1.935 1.682 120 -320 69
H 1.412 4.358 0.010 -81 2126 -499
H 1.483 0.864 -0.131 2613 -1033 495
H -1.351 1.383 0.863 -1362 1018 -421
H 0.866 -0.481 1.807 -500 320 -510
H -2.595 -0.189 3.780 214 313 31
H -2.076 1.297 3.052 577 3545 236
H -2.668 -0.043 2.049 -22 733 261
H -1.034 1.113 -1.847 375 -409 26
H 0.659 1.078 -2.487 -703 -277 671
H -2.118 -1.022 -1.258 -4028 2513 660
H -2.153 -3.432 -1.207 343 173 171
H -0.034 -4.684 -1.585 -284 -3406 54
H 1.975 -3.400 -2.096 2486 -1689 -435
H 2.076 -1.091 -2.091 1701 1293 -475